Conformers (computed, isolated molecules, atoms numbered as in the SMILES, hydrogens last, machine-learned potential, ±0.1 kcal/mol)

C=Cc1ccc(S(=O)(=O)[C@@H]2OCC[C@H]3CCNCC[C@@H]32)nc1

conformer: shape | ΔE (kcal/mol)
1: C1-C2-C3-C4 161°; C5-C6-S7-O8 -125°; C6-S7-C10-O11 -47°; S7 on C10 axial; C15 on C14 equatorial; C19 on C20 equatorial | 0.00
2: C1-C2-C3-C4 -166°; C5-C6-S7-O8 16°; C6-S7-C10-O11 -37°; S7 on C10 axial; C15 on C14 equatorial; C19 on C20 equatorial | 1.24
3: C1-C2-C3-C4 9°; C5-C6-S7-O8 -121°; C6-S7-C10-O11 -47°; S7 on C10 axial; C15 on C14 equatorial; C19 on C20 equatorial | 3.03
4: C1-C2-C3-C4 -3°; C5-C6-S7-O8 12°; C6-S7-C10-O11 -65° | 3.08
5: C1-C2-C3-C4 -5°; C5-C6-S7-O8 10°; C6-S7-C10-O11 87°; S7 on C10 axial; C15 on C14 equatorial; C19 on C20 equatorial | 4.05

C=Cc1ccc(S(=O)(=O)[C@@H]2OCC[C@H]3CCNCC[C@H]32)nc1

1: C1-C2-C3-C4 162°; C5-C6-S7-O8 9°; C6-S7-C10-O11 -58°; S7 on C10 axial; C15 on C14 equatorial; C19 on C20 axial | 0.00
2: C1-C2-C3-C4 -6°; C5-C6-S7-O8 11°; C6-S7-C10-O11 -51° | 0.48
3: C1-C2-C3-C4 -163°; C5-C6-S7-O8 11°; C6-S7-C10-O11 -50° | 0.82
4: C1-C2-C3-C4 -2°; C5-C6-S7-O8 -16°; C6-S7-C10-O11 -167°; S7 on C10 axial; C15 on C14 equatorial; C19 on C20 axial | 1.12
5: C1-C2-C3-C4 7°; C5-C6-S7-O8 -120°; C6-S7-C10-O11 -54° | 1.38